## Reaction thermochemistry (calculated, gas phase, 298.15 K, ±0.5 to 1 kcal/mol)

| reaction | type | ΔH (kcal/mol) |
| --- | --- | --- |
| C#Cc1cc(S(=O)(=O)CCl)[nH]n1 + hydrogen chloride, Cl -> C#Cc1cc(S(C)(=O)=O)[nH]n1 + chlorine, ClCl | reverse of the chlorination of a saturated carbon | 22.8 |
| C#Cc1n[nH]c(S(C)(=O)=O)c1Cl + hydrogen chloride, Cl -> C#Cc1cc(S(C)(=O)=O)[nH]n1 + chlorine, ClCl | reverse of the chlorination of the aromatic ring | 24.7 |
| C#Cc1n[nH]c(S(C)(=O)=O)c1[N+](=O)[O-] + water, O -> C#Cc1cc(S(C)(=O)=O)[nH]n1 + nitric acid, O[N+](=O)[O-] | reverse of the nitration of the aromatic ring with nitric acid | 22.1 |
| C=Cc1cc(S(C)(=O)=O)[nH]n1 -> C#Cc1cc(S(C)(=O)=O)[nH]n1 + hydrogen, [H][H] | reverse of the hydrogenation of the C#C bond to C=C | 44.0 |
| CC1(c2cc(B(O)O)[nH]n2)CC=CCC1 -> C=C(C)c1cc(B(O)O)[nH]n1 + 1,3-butadiene, C=CC=C | reverse of the Diels-Alder reaction with 1,3-butadiene | 36.8 |
| CC(C)c1cc(B(O)O)[nH]n1 -> C=C(C)c1cc(B(O)O)[nH]n1 + hydrogen, [H][H] | reverse of the hydrogenation of the C=C bond | 26.0 |
| propene, C=CC + Cc1cc(B(O)O)[nH]n1 -> C=C(C)c1cc(B(O)O)[nH]n1 + methane, C | reverse of the exchange of groups with methane | -7.7 |
| C=C(CCl)c1cc(B(O)O)[nH]n1 + hydrogen chloride, Cl -> C=C(C)c1cc(B(O)O)[nH]n1 + chlorine, ClCl | reverse of the chlorination of a saturated carbon | 26.7 |
| CC(C)(O)c1cc(B(O)O)[nH]n1 -> C=C(C)c1cc(B(O)O)[nH]n1 + water, O | reverse of the addition of water to the C=C bond | 10.7 |
| CC(CCl)c1cc(B(O)O)[nH]n1 -> C=C(C)c1cc(B(O)O)[nH]n1 + hydrogen chloride, Cl | reverse of the addition of hydrogen chloride to the C=C bond | 10.8 |
| C=C(C)c1n[nH]c(B(O)O)c1[N+](=O)[O-] + water, O -> C=C(C)c1cc(B(O)O)[nH]n1 + nitric acid, O[N+](=O)[O-] | reverse of the nitration of the aromatic ring with nitric acid | 29.0 |
| CC(Br)(CBr)c1cc(B(O)O)[nH]n1 -> C=C(C)c1cc(B(O)O)[nH]n1 + bromine, BrBr | reverse of the addition of bromine to the C=C bond | 25.8 |
| CC(CBr)c1cc(C2CC2)[nH]n1 -> C=C(C)c1cc(C2CC2)[nH]n1 + hydrogen bromide, Br | reverse of the addition of hydrogen bromide to the C=C bond | 12.8 |
| propene, C=CC + Cc1cc(C2CC2)[nH]n1 -> C=C(C)c1cc(C2CC2)[nH]n1 + methane, C | reverse of the exchange of groups with methane | -8.0 |
| CC(Br)(CBr)c1cc(C2CC2)[nH]n1 -> C=C(C)c1cc(C2CC2)[nH]n1 + bromine, BrBr | reverse of the addition of bromine to the C=C bond | 26.1 |
| C=C(C)c1cc(C(C)C)[nH]n1 -> C=C(C)c1cc(C2CC2)[nH]n1 + hydrogen, [H][H] | reverse of the opening of the three-membered ring with hydrogen | 37.2 |
| C=C(C)c1n[nH]c(C2CC2)c1[N+](=O)[O-] + water, O -> C=C(C)c1cc(C2CC2)[nH]n1 + nitric acid, O[N+](=O)[O-] | reverse of the nitration of the aromatic ring with nitric acid | 25.0 |
| CC1(c2cc(C3CC3)[nH]n2)CC=CCC1 -> C=C(C)c1cc(C2CC2)[nH]n1 + 1,3-butadiene, C=CC=C | reverse of the Diels-Alder reaction with 1,3-butadiene | 36.4 |
| C=C(C)c1n[nH]c(C2CC2)c1Cl + hydrogen chloride, Cl -> C=C(C)c1cc(C2CC2)[nH]n1 + chlorine, ClCl | reverse of the chlorination of the aromatic ring | 25.9 |
| CC(CCl)c1cc(C2CC2)[nH]n1 -> C=C(C)c1cc(C2CC2)[nH]n1 + hydrogen chloride, Cl | reverse of the addition of hydrogen chloride to the C=C bond | 10.7 |
| CC(C)(Br)c1cc[nH]n1 -> C=C(C)c1cc[nH]n1 + hydrogen bromide, Br | reverse of the addition of hydrogen bromide to the C=C bond | 15.6 |
| C=C(CCl)c1cc[nH]n1 + hydrogen chloride, Cl -> C=C(C)c1cc[nH]n1 + chlorine, ClCl | reverse of the chlorination of a saturated carbon | 27.1 |
| C=C(C)c1cc(Cl)[nH]n1 + hydrogen chloride, Cl -> C=C(C)c1cc[nH]n1 + chlorine, ClCl | reverse of the chlorination of the aromatic ring | 26.4 |
| C=C(C)c1n[nH]cc1Cl + hydrogen chloride, Cl -> C=C(C)c1cc[nH]n1 + chlorine, ClCl | reverse of the chlorination of the aromatic ring | 24.8 |
| CC(CBr)c1cc[nH]n1 -> C=C(C)c1cc[nH]n1 + hydrogen bromide, Br | reverse of the addition of hydrogen bromide to the C=C bond | 12.9 |
| CC(C)c1cc[nH]n1 -> C=C(C)c1cc[nH]n1 + hydrogen, [H][H] | reverse of the hydrogenation of the C=C bond | 26.0 |
| CC(C)(O)c1cc[nH]n1 -> C=C(C)c1cc[nH]n1 + water, O | reverse of the addition of water to the C=C bond | 10.8 |
| C=C(C)c1cc(Cl)n[nH]1 + hydrogen chloride, Cl -> C=C(C)c1ccn[nH]1 + chlorine, ClCl | reverse of the chlorination of the aromatic ring | 28.2 |
| C=C(C)c1cc([N+](=O)[O-])n[nH]1 + water, O -> C=C(C)c1ccn[nH]1 + nitric acid, O[N+](=O)[O-] | reverse of the nitration of the aromatic ring with nitric acid | 27.2 |
| CC(C)(Br)c1ccn[nH]1 -> C=C(C)c1ccn[nH]1 + hydrogen bromide, Br | reverse of the addition of hydrogen bromide to the C=C bond | 16.0 |
| CC(C)(O)c1ccn[nH]1 -> C=C(C)c1ccn[nH]1 + water, O | reverse of the addition of water to the C=C bond | 11.4 |
| C=C(CCl)c1ccn[nH]1 + hydrogen chloride, Cl -> C=C(C)c1ccn[nH]1 + chlorine, ClCl | reverse of the chlorination of a saturated carbon | 27.3 |
| CC(CBr)c1ccn[nH]1 -> C=C(C)c1ccn[nH]1 + hydrogen bromide, Br | reverse of the addition of hydrogen bromide to the C=C bond | 13.1 |
| CC(CO)c1ccn[nH]1 -> C=C(C)c1ccn[nH]1 + water, O | reverse of the addition of water to the C=C bond | 6.9 |
| C=Cc1ccn[nH]1 + ethane, CC -> C=C(C)c1ccn[nH]1 + methane, C | reverse of the exchange of groups with methane | -5.6 |
| COc1ccc(-c2cc(CCCBr)[nH]n2)cc1 -> C=CCc1cc(-c2ccc(OC)cc2)n[nH]1 + hydrogen bromide, Br | reverse of the addition of hydrogen bromide to the C=C bond | 18.6 |
| C=CC(Cl)c1cc(-c2ccc(OC)cc2)n[nH]1 + hydrogen chloride, Cl -> C=CCc1cc(-c2ccc(OC)cc2)n[nH]1 + chlorine, ClCl | reverse of the chlorination of a saturated carbon | 28.0 |
| COc1ccc(-c2cc(CC(C)O)[nH]n2)cc1 -> C=CCc1cc(-c2ccc(OC)cc2)n[nH]1 + water, O | reverse of the addition of water to the C=C bond | 14.4 |
| C=CCc1cc(-c2ccc(OC)cc2[N+](=O)[O-])n[nH]1 + water, O -> C=CCc1cc(-c2ccc(OC)cc2)n[nH]1 + nitric acid, O[N+](=O)[O-] | reverse of the nitration of the aromatic ring with nitric acid | 25.9 |
| CCCc1cc(-c2ccc(OC)cc2)n[nH]1 -> C=CCc1cc(-c2ccc(OC)cc2)n[nH]1 + hydrogen, [H][H] | reverse of the hydrogenation of the C=C bond | 30.0 |
| propene, C=CC + COc1ccc(-c2cc(C)[nH]n2)cc1 -> C=CCc1cc(-c2ccc(OC)cc2)n[nH]1 + methane, C | reverse of the exchange of groups with methane | -2.6 |
| C=CCc1cc(-c2ccc(OC)c(Cl)c2)n[nH]1 + hydrogen chloride, Cl -> C=CCc1cc(-c2ccc(OC)cc2)n[nH]1 + chlorine, ClCl | reverse of the chlorination of the aromatic ring | 28.0 |
| COc1ccc(-c2cc(CC(Br)CBr)[nH]n2)cc1 -> C=CCc1cc(-c2ccc(OC)cc2)n[nH]1 + bromine, BrBr | reverse of the addition of bromine to the C=C bond | 30.6 |
| C=CCc1cc(-c2ccc([N+](=O)[O-])cc2Cl)[nH]n1 + hydrogen chloride, Cl -> C=CCc1cc(-c2ccc([N+](=O)[O-])cc2)[nH]n1 + chlorine, ClCl | reverse of the chlorination of the aromatic ring | 26.8 |
| CCCc1cc(-c2ccc([N+](=O)[O-])cc2)[nH]n1 -> C=CCc1cc(-c2ccc([N+](=O)[O-])cc2)[nH]n1 + hydrogen, [H][H] | reverse of the hydrogenation of the C=C bond | 30.4 |
| CC(Cl)Cc1cc(-c2ccc([N+](=O)[O-])cc2)[nH]n1 -> C=CCc1cc(-c2ccc([N+](=O)[O-])cc2)[nH]n1 + hydrogen chloride, Cl | reverse of the addition of hydrogen chloride to the C=C bond | 18.2 |
| O=[N+]([O-])c1ccc(-c2cc(CCCBr)n[nH]2)cc1 -> C=CCc1cc(-c2ccc([N+](=O)[O-])cc2)[nH]n1 + hydrogen bromide, Br | reverse of the addition of hydrogen bromide to the C=C bond | 18.2 |
| O=[N+]([O-])c1ccc(-c2cc(CC3CC=CCC3)n[nH]2)cc1 -> C=CCc1cc(-c2ccc([N+](=O)[O-])cc2)[nH]n1 + 1,3-butadiene, C=CC=C | reverse of the Diels-Alder reaction with 1,3-butadiene | 40.4 |
| O=[N+]([O-])c1ccc(-c2cc(CC(Br)CBr)n[nH]2)cc1 -> C=CCc1cc(-c2ccc([N+](=O)[O-])cc2)[nH]n1 + bromine, BrBr | reverse of the addition of bromine to the C=C bond | 30.1 |
| O=[N+]([O-])c1ccc(-c2cc(CCCO)n[nH]2)cc1 -> C=CCc1cc(-c2ccc([N+](=O)[O-])cc2)[nH]n1 + water, O | reverse of the addition of water to the C=C bond | 9.7 |
| C=CCc1cc(-c2ccc([N+](=O)[O-])c(Cl)c2)[nH]n1 + hydrogen chloride, Cl -> C=CCc1cc(-c2ccc([N+](=O)[O-])cc2)[nH]n1 + chlorine, ClCl | reverse of the chlorination of the aromatic ring | 21.9 |
| OCCCc1cc(-c2cccs2)[nH]n1 -> C=CCc1cc(-c2cccs2)[nH]n1 + water, O | reverse of the addition of water to the C=C bond | 10.8 |
| C1=CCC(Cc2cc(-c3cccs3)[nH]n2)CC1 -> C=CCc1cc(-c2cccs2)[nH]n1 + 1,3-butadiene, C=CC=C | reverse of the Diels-Alder reaction with 1,3-butadiene | 40.4 |
| CC(Cl)Cc1cc(-c2cccs2)[nH]n1 -> C=CCc1cc(-c2cccs2)[nH]n1 + hydrogen chloride, Cl | reverse of the addition of hydrogen chloride to the C=C bond | 18.3 |
| ethylene, C=C + CCc1cc(-c2cccs2)[nH]n1 -> C=CCc1cc(-c2cccs2)[nH]n1 + methane, C | reverse of the exchange of groups with methane | -5.1 |
| ClCCCc1cc(-c2cccs2)[nH]n1 -> C=CCc1cc(-c2cccs2)[nH]n1 + hydrogen chloride, Cl | reverse of the addition of hydrogen chloride to the C=C bond | 15.9 |
| CC(O)Cc1cc(-c2cccs2)[nH]n1 -> C=CCc1cc(-c2cccs2)[nH]n1 + water, O | reverse of the addition of water to the C=C bond | 14.5 |
| C=CCc1n[nH]c(-c2cccs2)c1Cl + hydrogen chloride, Cl -> C=CCc1cc(-c2cccs2)[nH]n1 + chlorine, ClCl | reverse of the chlorination of the aromatic ring | 27.0 |
| C=CCc1cc(-c2cc(Cl)cs2)[nH]n1 + hydrogen chloride, Cl -> C=CCc1cc(-c2cccs2)[nH]n1 + chlorine, ClCl | reverse of the chlorination of the aromatic ring | 27.3 |